Calculated conformers (gas phase, atoms numbered as in the SMILES, hydrogens last, from a machine-learned potential, ±0.1 kcal/mol):

CC(C)CC(=O)/N=C/Cc1ccccc1

{"conformer": "1", "shape": "C1-C2-C4-C5 67°; C2-C4-C5-O6 18°; C4-C5-N7-C8 132°; N7-C8-C9-C10 114°; C8-C9-C10-C11 104°", "relative_energy_kcal_per_mol": 0.00}
{"conformer": "2", "shape": "C1-C2-C4-C5 168°; C2-C4-C5-O6 -15°; C4-C5-N7-C8 -133°; N7-C8-C9-C10 -114°; C8-C9-C10-C11 -101°", "relative_energy_kcal_per_mol": 0.01}
{"conformer": "3", "shape": "C1-C2-C4-C5 -169°; C2-C4-C5-O6 16°; C4-C5-N7-C8 133°; N7-C8-C9-C10 -119°; C8-C9-C10-C11 70°", "relative_energy_kcal_per_mol": 0.21}
{"conformer": "4", "shape": "C1-C2-C4-C5 58°; C2-C4-C5-O6 -113°; C4-C5-N7-C8 127°; N7-C8-C9-C10 108°; C8-C9-C10-C11 -72°", "relative_energy_kcal_per_mol": 0.48}

CC(C)CC(=O)/N=C\Cc1ccccc1

{"conformer": "1", "shape": "C1-C2-C4-C5 -67°; C2-C4-C5-O6 -17°; C4-C5-N7-C8 -111°; N7-C8-C9-C10 -113°; C8-C9-C10-C11 -114°", "relative_energy_kcal_per_mol": 0.00}
{"conformer": "2", "shape": "C1-C2-C4-C5 68°; C2-C4-C5-O6 13°; C4-C5-N7-C8 -108°; N7-C8-C9-C10 -114°; C8-C9-C10-C11 65°", "relative_energy_kcal_per_mol": 0.16}
{"conformer": "3", "shape": "C1-C2-C4-C5 -68°; C2-C4-C5-O6 -19°; C4-C5-N7-C8 -113°; N7-C8-C9-C10 120°; C8-C9-C10-C11 90°", "relative_energy_kcal_per_mol": 0.83}
{"conformer": "4", "shape": "C1-C2-C4-C5 66°; C2-C4-C5-O6 -9°; C4-C5-N7-C8 -110°; N7-C8-C9-C10 -114°; C8-C9-C10-C11 -113°", "relative_energy_kcal_per_mol": 1.39}
{"conformer": "5", "shape": "C1-C2-C4-C5 69°; C2-C4-C5-O6 -114°; C4-C5-N7-C8 -126°; N7-C8-C9-C10 132°; C8-C9-C10-C11 -83°", "relative_energy_kcal_per_mol": 1.51}

CC(C)CC(=O)/N=C/S

{"conformer": "1", "shape": "C1-C2-C4-C5 -169°; C2-C4-C5-O6 12°; C4-C5-N7-C8 150°; N7-C8-S9-H20 -1°", "relative_energy_kcal_per_mol": 0.00}
{"conformer": "2", "shape": "C1-C2-C4-C5 -60°; C2-C4-C5-O6 122°; C4-C5-N7-C8 146°; N7-C8-S9-H20 -2°", "relative_energy_kcal_per_mol": 0.15}
{"conformer": "3", "shape": "C1-C2-C4-C5 -68°; C2-C4-C5-O6 -12°; C4-C5-N7-C8 -148°; N7-C8-S9-H20 -178°", "relative_energy_kcal_per_mol": 0.74}
{"conformer": "4", "shape": "C1-C2-C4-C5 -177°; C2-C4-C5-O6 -114°; C4-C5-N7-C8 180°; N7-C8-S9-H20 -180°", "relative_energy_kcal_per_mol": 1.36}

CC(C)CC(=O)/N=C\[SiH3]

{"conformer": "1", "shape": "C1-C2-C4-C5 169°; C2-C4-C5-O6 -14°; C4-C5-N7-C8 -155°", "relative_energy_kcal_per_mol": 0.00}
{"conformer": "2", "shape": "C1-C2-C4-C5 -169°; C2-C4-C5-O6 15°; C4-C5-N7-C8 151°", "relative_energy_kcal_per_mol": 0.00}
{"conformer": "3", "shape": "C1-C2-C4-C5 -177°; C2-C4-C5-O6 -120°; C4-C5-N7-C8 -155°", "relative_energy_kcal_per_mol": 0.06}
{"conformer": "4", "shape": "C1-C2-C4-C5 -175°; C2-C4-C5-O6 -108°; C4-C5-N7-C8 159°", "relative_energy_kcal_per_mol": 0.41}
{"conformer": "5", "shape": "C1-C2-C4-C5 60°; C2-C4-C5-O6 8°; C4-C5-N7-C8 151°", "relative_energy_kcal_per_mol": 1.32}

CC(C)CC(=O)/N=C\c1ccccc1

{"conformer": "1", "shape": "C1-C2-C4-C5 -69°; C2-C4-C5-O6 -8°; C4-C5-N7-C8 -87°; N7-C8-C9-C10 -24°", "relative_energy_kcal_per_mol": 0.00}
{"conformer": "2", "shape": "C1-C2-C4-C5 168°; C2-C4-C5-O6 -8°; C4-C5-N7-C8 -88°; N7-C8-C9-C10 -18°", "relative_energy_kcal_per_mol": 0.03}
{"conformer": "3", "shape": "C1-C2-C4-C5 70°; C2-C4-C5-O6 8°; C4-C5-N7-C8 -88°; N7-C8-C9-C10 158°", "relative_energy_kcal_per_mol": 0.22}
{"conformer": "4", "shape": "C1-C2-C4-C5 70°; C2-C4-C5-O6 8°; C4-C5-N7-C8 -86°; N7-C8-C9-C10 156°", "relative_energy_kcal_per_mol": 0.22}
{"conformer": "5", "shape": "C1-C2-C4-C5 69°; C2-C4-C5-O6 10°; C4-C5-N7-C8 -89°; N7-C8-C9-C10 159°", "relative_energy_kcal_per_mol": 0.22}

C/C=N\C(=O)CC(C)=O

{"conformer": "1", "shape": "C2-N3-C4-O5 -67°; N3-C4-C6-C7 -72°; C4-C6-C7-C8 173°", "relative_energy_kcal_per_mol": 0.00}
{"conformer": "2", "shape": "C2-N3-C4-O5 81°; N3-C4-C6-C7 107°; C4-C6-C7-C8 86°", "relative_energy_kcal_per_mol": 0.30}
{"conformer": "3", "shape": "C2-N3-C4-O5 75°; N3-C4-C6-C7 41°; C4-C6-C7-C8 -118°", "relative_energy_kcal_per_mol": 0.65}
{"conformer": "4", "shape": "C2-N3-C4-O5 -79°; N3-C4-C6-C7 -167°; C4-C6-C7-C8 -78°", "relative_energy_kcal_per_mol": 0.75}